Computed heats of reaction (isolated molecules, 298.15 K, from a machine-learned potential, ±0.6 kcal/mol)

reaction: type | heat of reaction (kcal/mol) | Gibbs energy of reaction (kcal/mol)
CSc1nsc(C#N)n1 + ClCl -> N#Cc1nc(SCCl)ns1 + Cl: chlorination of a saturated carbon | -24.6 | -23.8
C#CCCC(O)C(O)O -> C#CCCC=C(O)O + O: loss of water | 9.4 | -1.8
C#CCCC(O)C(O)O -> C#CCCC(O)C(=O)O + [H][H]: loss of hydrogen from the alcohol | 4.2 | -4.7
C[Si](C)(C)C1C(=O)NC1C1CO1 + O -> C[Si](C)(C)C1C(=O)NC1C(O)CO: opening of the epoxide with water | -23.5 | -11.9
C[Si](C)(C)C1C(=O)NC1C1CO1 + ClCl -> C[Si](C)(CCl)C1C(=O)NC1C1CO1 + Cl: chlorination of a saturated carbon | -25.9 | -25.1
CSCNS(=O)(=O)CC#N + C -> CC#N + CSCNS(C)(=O)=O: exchange of groups with methane | -2.4 | -4.2
CSCNS(=O)(=O)CC#N + ClCl -> CSC(Cl)NS(=O)(=O)CC#N + Cl: chlorination of a saturated carbon | -27.1 | -26.7
CO[SiH2]N + ClCl -> N[SiH2]OCCl + Cl: chlorination of a saturated carbon | -31.9 | -31.0